Calculated reaction enthalpies from bond strengths (isolated molecules, 298.15 K, bond dissociation enthalpies in kJ/mol, from a machine-learned potential, ±2 kJ/mol):

O=C1CC(C2CC2)CN1c1ccccc1 + N -> NC1CC1 + O=C1CCCN1c1ccccc1
Broken: C-C in O=C1CC(C2CC2)CN1c1ccccc1 407.7, N-H in N 448.6
Formed: C-N in NC1CC1 400.2, C-H in O=C1CCCN1c1ccccc1 411.1
ΔH = 856.3 - 811.3 = 45.0 kJ/mol

O=C1CC(CO)CN1C1CC1 + CCl -> CC(O)C1CC(=O)N(C2CC2)C1 + Cl
Broken: C-H in O=C1CC(CO)CN1C1CC1 399.5, C-Cl in CCl 349.7
Formed: C-C in CC(O)C1CC(=O)N(C2CC2)C1 366.6, H-Cl in Cl 431.1
ΔH = 749.2 - 797.7 = -48.5 kJ/mol